Isomers (calculated, gas phase, 298.15 K):

C7H14OS (±0.8 kJ/mol):

isomer,relative enthalpy (kJ/mol)
CC[C@H]1CCC[C@H](S)O1,0.0
CC[C@H]1CCC[C@@H](S)O1,2.0

C4H6ClNO2S (±0.8 kJ/mol):

isomer,relative enthalpy (kJ/mol)
C[S@](=O)[C@H]1C(=O)N[C@@H]1Cl,0.0
C[S@](=O)[C@@H]1C(=O)N[C@H]1Cl,3.9
C[S@](=O)[C@@H]1C(=O)N[C@@H]1Cl,8.9
C[S@](=O)[C@H]1C(=O)N[C@H]1Cl,14.5

C13H12ClF4NO5 (±1.4 kJ/mol):

isomer,relative enthalpy (kJ/mol)
CC(=O)NC#COC(=O)[C@H]1[C@H](Cl)CC[C@]1(O)/C(=C/F)OC(F)(F)F,0.0
CC(=O)NC#COC(=O)[C@H]1[C@H](Cl)CC[C@@]1(O)/C(=C/F)OC(F)(F)F,3.5
CC(=O)NC#COC(=O)[C@H]1[C@H](Cl)CC[C@]1(O)/C(=C\F)OC(F)(F)F,7.2
CC(=O)NC#COC(=O)[C@H]1[C@H](Cl)CC[C@@]1(O)/C(=C\F)OC(F)(F)F,13.6

C16H16N2O5 (±4 kJ/mol):

isomer,relative enthalpy (kJ/mol)
O=CCOc1ccc(C(=O)Nc2ccc(CCO)cc2O)cn1,0.0
COC(=O)NCc1ccccc1/C=N/c1cc(C(=O)OC)co1,12.7
Cc1c(C(=O)c2cc([C@H](C)O)ccc2C(=O)O)cnnc1CO,43.4

C9H17NOS (±0.9 kJ/mol):

isomer,relative enthalpy (kJ/mol)
O/N=C/CSC1CCCCCC1,0.0
O/N=C\CSC1CCCCCC1,0.4

C5H10BrNOS (±1.7 kJ/mol):

isomer,relative enthalpy (kJ/mol)
CC[C@H](S)C(=O)NCBr,0.0
CO/C(CSC)=N/CBr,113.2

C7H10ClN (±1.7 kJ/mol):

isomer,relative enthalpy (kJ/mol)
N#CC[C@H](Cl)C1CCC1,0.0
N#CCC[C@H](Cl)C1CC1,0.7
C#C[C@H]1CCC[C@H](Cl)N1,62.5

C10H9NO2S (±3 kJ/mol):

isomer,relative enthalpy (kJ/mol)
CSc1ccc2c(C(=O)O)c[nH]c2c1,0.0
NS(=O)(=O)c1cccc2ccccc12,71.2
N#Cc1ccc(CC(=O)SCO)cc1,100.1